Calculated positions (nm), relaxed molecules. Atoms in the order of the SMILES, hydrogens last

atom x y z
C1 -0.0406 0.1903 0.0751
P2 0.1267 0.1557 0.1432
C3 0.0792 0.0544 0.2881
C4 0.1889 0.0219 0.0284
C5 0.0865 -0.0828 -0.0021
O6 0.0674 -0.1779 0.0714
C7 0.0042 -0.0625 -0.1251
C8 -0.0944 -0.1467 -0.1551
C9 -0.1801 -0.1333 -0.2764
F10 -0.1517 -0.0198 -0.3448
F11 -0.3108 -0.1264 -0.2390
H12 -0.0871 0.2652 0.1392
H13 -0.1052 0.1026 0.0718
H14 -0.0327 0.2328 -0.0249
H15 0.0253 0.1186 0.3579
H16 0.1690 0.0182 0.3382
H17 0.0169 -0.0309 0.2616
H18 0.2243 0.0709 -0.0623
H19 0.2735 -0.0238 0.0796
H20 0.0263 0.0218 -0.1891
H21 -0.1155 -0.2309 -0.0902
H22 -0.1700 -0.2173 -0.3452

Bonds of each atom but hydrogen, with their lengths:
C1: P2 0.1839, H12 0.1090, H13 0.1090, H14 0.1089
P2: C1 0.1839, C3 0.1831, C4 0.1870
C3: P2 0.1831, H15 0.1091, H16 0.1090, H17 0.1089
C4: P2 0.1870, C5 0.1496, H18 0.1090, H19 0.1089
C5: C4 0.1496, O6 0.1217, C7 0.1494
O6: C5 0.1217
C7: C5 0.1494, C8 0.1331, H20 0.1081
C8: C7 0.1331, C9 0.1491, H21 0.1084
C9: C8 0.1491, F10 0.1355, F11 0.1361, H22 0.1090
F10: C9 0.1355
F11: C9 0.1361

Double bonds: C5=O6, C7=C8

C7=C8 E: C5 and C9 on opposite sides

SMILES: CP(C)CC(=O)/C=C/C(F)F

atom x y z
C1 -0.0633 0.3091 -0.1219
C2 -0.1145 0.1873 -0.1050
C3 -0.0340 0.0666 -0.0657
C4 -0.0821 0.0111 0.0681
C5 0.0021 -0.1069 0.1183
C6 0.1471 -0.0713 0.1324
C7 0.2440 -0.1295 0.0620
C8 -0.0525 -0.1554 0.2509
F9 -0.0439 -0.0613 0.3463
F10 -0.1814 -0.1901 0.2418
F11 0.0139 -0.2624 0.2955
C12 -0.0452 -0.0382 -0.1764
N13 0.0237 -0.0076 -0.2897
O14 -0.1093 -0.1408 -0.1646
H15 -0.1256 0.3930 -0.1493
H16 0.0423 0.3281 -0.1074
H17 -0.2209 0.1711 -0.1189
H18 0.0709 0.0960 -0.0582
H19 -0.1857 -0.0210 0.0581
H20 -0.0788 0.0917 0.1415
H21 -0.0089 -0.1904 0.0490
H22 0.1709 0.0078 0.2027
H23 0.2221 -0.2085 -0.0086
H24 0.3473 -0.0999 0.0735
H25 0.0555 0.0864 -0.3044
H26 0.0067 -0.0648 -0.3704

Bonds of each atom but hydrogen, with their lengths:
C1: C2 0.1332, H15 0.1080, H16 0.1083
C2: C1 0.1332, C3 0.1503, H17 0.1085
C3: C2 0.1503, C4 0.1526, C12 0.1528, H18 0.1092
C4: C3 0.1526, C5 0.1534, H19 0.1089, H20 0.1091
C5: C4 0.1534, C6 0.1500, C8 0.1514, H21 0.1091
C6: C5 0.1500, C7 0.1332, H22 0.1085
C7: C6 0.1332, H23 0.1082, H24 0.1081
C8: C5 0.1514, F9 0.1343, F10 0.1338, F11 0.1336
F9: C8 0.1343
F10: C8 0.1338
F11: C8 0.1336
C12: C3 0.1528, N13 0.1361, O14 0.1216
N13: C12 0.1361, H25 0.1003, H26 0.1004
O14: C12 0.1216

Double bonds: C1=C2, C6=C7, C12=O14

C3 [C@@H]: H18, C4, C12 clockwise seen from C2
C5 [C@@H]: H21, C6, C8 clockwise seen from C4

SMILES: C=C[C@@H](C[C@@H](C=C)C(F)(F)F)C(N)=O

atom x y z
F1 -0.1397 -0.3636 0.1791
C2 -0.0587 -0.3273 0.0730
C3 -0.0483 -0.1791 0.0601
C4 -0.1097 -0.0927 0.1405
C5 -0.1005 0.0572 0.1304
C6 -0.0134 0.1064 0.0183
C7 0.1229 0.1275 0.0379
C8 0.2050 0.1694 -0.0661
C9 0.1496 0.1903 -0.1916
Cl10 0.2509 0.2429 -0.3219
C11 0.0141 0.1699 -0.2141
C12 -0.0664 0.1280 -0.1089
H13 0.0395 -0.3718 0.0898
H14 -0.1013 -0.3713 -0.0174
H15 0.0145 -0.1441 -0.0211
H16 -0.1716 -0.1313 0.2206
H17 -0.2014 0.0976 0.1189
H18 -0.0632 0.0962 0.2255
H19 0.1658 0.1109 0.1359
H20 0.3106 0.1862 -0.0504
H21 -0.0272 0.1867 -0.3125
H22 -0.1720 0.1116 -0.1260

Bonds of each atom but hydrogen, with their lengths:
F1: C2 0.1383
C2: F1 0.1383, C3 0.1491, H13 0.1091, H14 0.1092
C3: C2 0.1491, C4 0.1330, H15 0.1085
C4: C3 0.1330, C5 0.1505, H16 0.1083
C5: C4 0.1505, C6 0.1502, H17 0.1093, H18 0.1093
C6: C5 0.1502, C7 0.1393, C12 0.1395
C7: C6 0.1393, C8 0.1390, H19 0.1083
C8: C7 0.1390, C9 0.1388, H20 0.1081
C9: C8 0.1388, Cl10 0.1732, C11 0.1389
Cl10: C9 0.1732
C11: C9 0.1389, C12 0.1389, H21 0.1080
C12: C6 0.1395, C11 0.1389, H22 0.1082

Double bond: C3=C4
Aromatic bonds: C6:C7, C6:C12, C7:C8, C8:C9, C9:C11, C11:C12

C3=C4 E: C2 and C5 on opposite sides

SMILES: FC/C=C/Cc1ccc(Cl)cc1

atom x y z
C1 0.1891 0.2234 0.1307
C2 0.0844 0.1616 0.0421
O3 -0.0258 0.2100 0.0296
C4 0.1239 0.0322 -0.0303
C5 0.0462 0.0170 -0.1574
C6 -0.0541 -0.0695 -0.1708
C7 -0.1009 -0.1597 -0.0608
C8 -0.2387 -0.1137 -0.0098
O9 -0.2347 0.0069 0.0619
C10 -0.0019 -0.1670 0.0512
C11 0.0997 -0.0820 0.0652
H12 0.1448 0.3003 0.1931
H13 0.2668 0.2673 0.0679
H14 0.2368 0.1471 0.1923
H15 0.2310 0.0387 -0.0518
H16 0.0726 0.0827 -0.2394
H17 -0.1083 -0.0743 -0.2645
H18 -0.1163 -0.2602 -0.1017
H19 -0.3066 -0.1070 -0.0957
H20 -0.2788 -0.1887 0.0585
H21 -0.1799 0.0715 0.0154
H22 -0.0164 -0.2448 0.1250
H23 0.1672 -0.0915 0.1494

Bonds of each atom but hydrogen, with their lengths:
C1: C2 0.1504, H12 0.1085, H13 0.1091, H14 0.1090
C2: C1 0.1504, O3 0.1210, C4 0.1534
O3: C2 0.1210
C4: C2 0.1534, C5 0.1497, C11 0.1508, H15 0.1094
C5: C4 0.1497, C6 0.1331, H16 0.1083
C6: C5 0.1331, C7 0.1498, H17 0.1084
C7: C6 0.1498, C8 0.1540, C10 0.1497, H18 0.1096
C8: C7 0.1540, O9 0.1404, H19 0.1097, H20 0.1091
O9: C8 0.1404, H21 0.0966
C10: C7 0.1497, C11 0.1332, H22 0.1082
C11: C4 0.1508, C10 0.1332, H23 0.1083

Double bonds: C2=O3, C5=C6, C10=C11

C7 [C@H]: H18, C8, C10 anticlockwise seen from C6

SMILES: CC(=O)[C@@H]1C=C[C@H](CO)C=C1

atom x y z
C1 0.0625 0.1488 0.1973
S2 -0.0827 0.0491 0.2121
O3 -0.1750 0.1226 0.2934
O4 -0.0437 -0.0834 0.2513
C5 -0.1543 0.0431 0.0483
C6 -0.0852 0.0183 -0.0639
C7 0.0565 -0.0172 -0.0831
C8 0.1288 0.0504 -0.1821
C9 0.2620 0.0206 -0.2060
C10 0.3214 -0.0798 -0.1311
N11 0.4624 -0.1126 -0.1562
O12 0.5215 -0.0470 -0.2406
O13 0.5117 -0.2033 -0.0909
C14 0.2521 -0.1508 -0.0344
C15 0.1191 -0.1191 -0.0106
C16 -0.3007 0.0668 0.0509
C17 -0.3898 0.0094 -0.0553
C18 -0.3910 -0.0498 0.0827
H19 0.0343 0.2455 0.1567
H20 0.1369 0.0994 0.1359
H21 0.0984 0.1597 0.2995
H22 -0.1420 0.0274 -0.1560
H23 0.0802 0.1278 -0.2399
H24 0.3195 0.0728 -0.2809
H25 0.3020 -0.2292 0.0203
H26 0.0638 -0.1727 0.0650
H27 -0.3305 0.1608 0.0949
H28 -0.3451 -0.0494 -0.1340
H29 -0.4743 0.0691 -0.0858
H30 -0.3436 -0.1460 0.0957
H31 -0.4755 -0.0307 0.1469

Bonds of each atom but hydrogen, with their lengths:
C1: S2 0.1768, H19 0.1086, H20 0.1084, H21 0.1089
S2: C1 0.1768, O3 0.1433, O4 0.1436, C5 0.1789
O3: S2 0.1433
O4: S2 0.1436
C5: S2 0.1789, C6 0.1341, C16 0.1483
C6: C5 0.1341, C7 0.1473, H22 0.1086
C7: C6 0.1473, C8 0.1400, C15 0.1399
C8: C7 0.1400, C9 0.1386, H23 0.1081
C9: C8 0.1386, C10 0.1386, H24 0.1079
C10: C9 0.1386, N11 0.1469, C14 0.1385
N11: C10 0.1469, O12 0.1221, O13 0.1222
O12: N11 0.1221
O13: N11 0.1222
C14: C10 0.1385, C15 0.1388, H25 0.1078
C15: C7 0.1399, C14 0.1388, H26 0.1079
C16: C5 0.1483, C17 0.1500, C18 0.1509, H27 0.1080
C17: C16 0.1500, C18 0.1502, H28 0.1079, H29 0.1079
C18: C16 0.1509, C17 0.1502, H30 0.1080, H31 0.1078

Double bonds: S2=O3, S2=O4, C5=C6, N11=O12
Aromatic bonds: C7:C8, C7:C15, C8:C9, C9:C10, C10:C14, C14:C15

C5=C6 Z: S2 and C7 on the same side

SMILES: CS(=O)(=O)/C(=C\c1ccc([N+](=O)[O-])cc1)C1CC1

atom x y z
O1 -0.0682 0.1877 -0.1379
C2 -0.1509 0.1000 -0.1543
C3 -0.1508 -0.0317 -0.0897
C4 -0.0579 -0.0774 -0.0026
C5 0.0585 -0.0068 0.0445
C6 0.1428 -0.0654 0.1316
S7 0.2874 0.0029 0.1993
H8 -0.2353 0.1170 -0.2232
H9 -0.2333 -0.0965 -0.1163
H10 -0.0716 -0.1777 0.0365
H11 0.0761 0.0934 0.0082
H12 0.1237 -0.1661 0.1672
H13 0.2794 0.1207 0.1364

Bonds of each atom but hydrogen, with their lengths:
O1: C2 0.1217
C2: O1 0.1217, C3 0.1467, H8 0.1103
C3: C2 0.1467, C4 0.1353, H9 0.1082
C4: C3 0.1353, C5 0.1441, H10 0.1085
C5: C4 0.1441, C6 0.1346, H11 0.1080
C6: C5 0.1346, S7 0.1737, H12 0.1085
S7: C6 0.1737, H13 0.1338

Double bonds: O1=C2, C3=C4, C5=C6

C3=C4 Z: C2 and C5 on the same side
C5=C6 E: C4 and S7 on opposite sides

SMILES: O=C/C=C\C=C\S